Isomers (calculated, gas phase, 298.15 K, ±1 kJ/mol)

**C8H16NP**

| isomer | enthalpy above the lowest of these (kJ/mol) |
| --- | --- |
| CP(C)[C@@]12CCNC[C@H]1C2 | 152.9 |
| CP(C)[C@@]12CCNC[C@@H]1C2 | 0.0 |

**C4H10N2OS**

| isomer | enthalpy above the lowest of these (kJ/mol) |
| --- | --- |
| N=C(CCN)OCS | 78.9 |
| CNC(=O)[C@@H](N)SC | 11.3 |
| CCNC(=O)NSC | 0.0 |
| CN(CS)C(=O)CN | 40.0 |

**C13H16S**

| isomer | enthalpy above the lowest of these (kJ/mol) |
| --- | --- |
| C=C[C@@H](CC)S/C=C/c1ccccc1 | 0.0 |
| C=C[C@@H](CC)S/C=C\c1ccccc1 | 3.5 |